Reaction thermochemistry (calculated, isolated molecules, 298.15 K, from a machine-learned potential, ±0.03 eV)

reaction	type	reaction enthalpy (eV)
c1nc2c(s1)CCCN2 + nitric acid (O[N+](=O)[O-]) ⇌ O=[N+]([O-])c1nc2c(s1)CCCN2 + water (O)	nitration of the aromatic ring with nitric acid	-1.089
c1nc2c(s1)CCCN2 + chlorine (ClCl) ⇌ Clc1nc2c(s1)CCCN2 + hydrogen chloride (Cl)	chlorination of the aromatic ring	-1.173
c1nc2c(s1)CCCN2 + chlorine (ClCl) ⇌ ClC1CCNc2ncsc21 + hydrogen chloride (Cl)	chlorination of a saturated carbon	-1.361
c1nc2c(s1)CCCN2 + chlorine (ClCl) ⇌ ClC1CNc2ncsc2C1 + hydrogen chloride (Cl)	chlorination of a saturated carbon	-1.318
c1nc2c(s1)CCN2 + chlorine (ClCl) ⇌ ClC1Cc2scnc2N1 + hydrogen chloride (Cl)	chlorination of a saturated carbon	-1.460
c1nc2c(s1)CCN2 + chlorine (ClCl) ⇌ ClC1CNc2ncsc21 + hydrogen chloride (Cl)	chlorination of a saturated carbon	-1.311
c1nc2c(s1)CCN2 + nitric acid (O[N+](=O)[O-]) ⇌ O=[N+]([O-])c1nc2c(s1)CCN2 + water (O)	nitration of the aromatic ring with nitric acid	-1.084
c1nc2c(s1)CCN2 + chlorine (ClCl) ⇌ Clc1nc2c(s1)CCN2 + hydrogen chloride (Cl)	chlorination of the aromatic ring	-1.170
c1nc2c(s1)CNCS2 + chlorine (ClCl) ⇌ ClC1NCc2scnc2S1 + hydrogen chloride (Cl)	chlorination of a saturated carbon	-1.239
c1nc2c(s1)CNCS2 + chlorine (ClCl) ⇌ ClC1NCSc2ncsc21 + hydrogen chloride (Cl)	chlorination of a saturated carbon	-1.371
c1nc2c(s1)CNCS2 + chlorine (ClCl) ⇌ Clc1nc2c(s1)CNCS2 + hydrogen chloride (Cl)	chlorination of the aromatic ring	-1.157
c1nc2c(s1)CNCS2 + hydrogen peroxide (OO) ⇌ O=S1CNCc2scnc21 + water (O)	oxidation of the sulfur atom with hydrogen peroxide	-2.081